**Vibrations (computed, isolated molecules, harmonic)**

COC[C@H](C=O)/C=C\CCl, C7H11ClO2:

Vibrational wavenumbers, cm⁻¹: 12, 34, 75, 84, 101, 141, 172, 234, 239, 266, 331, 364, 422, 525, 555, 697, 710, 800, 853, 921, 932, 998, 999, 1035, 1056, 1126, 1145, 1171, 1188, 1202, 1236, 1247, 1279, 1286, 1303, 1324, 1410, 1428, 1438, 1483, 1500, 1509, 1513, 1525, 1706, 1776, 2940, 2996, 3002, 3038, 3050, 3058, 3110, 3142, 3143, 3172, 3186
Zero-point energy: 107.5 kcal/mol
Entropy at 298.15 K (vibrations below 60 cm^-1 counted as 60): 457.9 J/(mol K)
Rotational constants (GHz): 1.309, 0.623, 0.469

COC[C@H](C=O)/C=C\N(C)C, C8H15NO2:

Vibrational wavenumbers, cm⁻¹: 38, 52, 75, 84, 99, 144, 164, 196, 225, 229, 259, 298, 309, 332, 350, 442, 467, 540, 619, 737, 758, 825, 920, 932, 968, 987, 1055, 1088, 1093, 1127, 1129, 1143, 1172, 1177, 1189, 1226, 1240, 1271, 1301, 1305, 1328, 1411, 1412, 1417, 1451, 1459, 1481, 1490, 1494, 1500, 1511, 1511, 1521, 1527, 1534, 1695, 1760, 2977, 2977, 2977, 2981, 2997, 3018, 3054, 3084, 3094, 3117, 3133, 3143, 3154, 3158, 3188
Zero-point energy: 141.7 kcal/mol
Entropy at 298.15 K (vibrations below 60 cm^-1 counted as 60): 480.7 J/(mol K)
Rotational constants (GHz): 1.879, 0.546, 0.460

COC[C@H](C=O)/C=C/[Si](C)(C)C, C9H18O2Si:

Vibrational wavenumbers, cm⁻¹: 16, 38, 59, 76, 96, 107, 119, 135, 151, 169, 176, 186, 189, 206, 232, 246, 272, 302, 320, 365, 418, 505, 622, 677, 686, 701, 703, 738, 751, 786, 814, 857, 864, 871, 889, 937, 1003, 1013, 1045, 1119, 1146, 1176, 1186, 1212, 1238, 1277, 1286, 1287, 1290, 1296, 1332, 1342, 1408, 1435, 1458, 1460, 1462, 1470, 1471, 1479, 1483, 1500, 1512, 1524, 1654, 1772, 2937, 2991, 2998, 3027, 3028, 3029, 3030, 3044, 3052, 3093, 3108, 3110, 3111, 3114, 3115, 3116, 3124, 3142
Zero-point energy: 158.4 kcal/mol
Entropy at 298.15 K (vibrations below 60 cm^-1 counted as 60): 556.2 J/(mol K)
Rotational constants (GHz): 1.052, 0.378, 0.312

COC/C=C/[C@H](C=O)C1CC1, C9H14O2:

Vibrational wavenumbers, cm⁻¹: 20, 57, 69, 75, 93, 112, 156, 205, 223, 297, 309, 341, 383, 407, 499, 546, 682, 771, 815, 834, 853, 909, 938, 949, 972, 988, 1002, 1040, 1053, 1078, 1092, 1138, 1143, 1172, 1180, 1189, 1202, 1220, 1223, 1256, 1276, 1312, 1328, 1365, 1400, 1405, 1422, 1476, 1478, 1497, 1500, 1517, 1519, 1725, 1777, 2927, 2997, 3002, 3015, 3068, 3090, 3141, 3144, 3144, 3149, 3151, 3157, 3232, 3244
Zero-point energy: 134.3 kcal/mol
Entropy at 298.15 K (vibrations below 60 cm^-1 counted as 60): 470.6 J/(mol K)
Rotational constants (GHz): 1.776, 0.542, 0.435